**Calculated geometry and vibrations (isolated molecules, Å, at the energy minimum)**

**O=C[C@]1(/N=C\c2ccnc(OC(F)(F)F)n2)CCCC[C@H]1C(F)F, C14H14F5N3O2**

38
C14H14F5N3O2
F 2.886 -0.283 -2.336
C -0.067 1.293 3.053
N 0.087 -0.314 -2.255
C 2.478 -1.504 -2.661
H -2.410 -0.665 -5.090
F -1.999 -0.366 4.224
H 1.003 2.408 0.738
C 1.598 1.628 1.218
C -0.443 -0.073 2.479
C 1.371 1.664 2.721
H 1.370 0.251 -0.434
H -2.606 0.231 2.423
H 0.201 -0.840 2.923
O 1.526 -1.498 -3.630
H 1.601 2.651 3.122
C 0.301 -0.928 -3.398
C -1.720 -0.549 -4.265
H -2.294 1.680 -1.055
O -1.266 -1.909 -0.349
F 2.079 -2.119 -1.553
H -0.745 2.042 2.635
N -1.187 0.835 0.367
H 1.853 -0.502 1.081
C -1.136 0.211 -2.100
C -0.458 -1.548 0.465
C -1.526 0.931 -0.855
C 1.217 0.272 0.639
H 2.049 0.956 3.206
C -1.860 -0.422 2.871
H -0.219 1.276 4.130
N -0.517 -1.095 -4.425
H 0.223 -2.269 0.954
C -2.082 0.135 -3.114
H 2.643 1.831 0.981
F 3.508 -2.166 -3.154
H -3.061 0.574 -3.003
C -0.248 -0.112 0.936
F -2.149 -1.706 2.511

Vibrational wavenumbers, cm⁻¹: 22, 41, 47, 53, 62, 79, 86, 113, 126, 135, 154, 182, 187, 218, 240, 249, 286, 309, 322, 340, 361, 374, 398, 425, 436, 449, 467, 485, 492, 538, 540, 558, 581, 625, 673, 677, 687, 731, 745, 752, 799, 813, 831, 851, 874, 879, 921, 929, 940, 967, 1002, 1009, 1009, 1012, 1038, 1049, 1081, 1098, 1100, 1110, 1124, 1148, 1165, 1184, 1205, 1219, 1233, 1236, 1248, 1257, 1285, 1297, 1309, 1323, 1340, 1341, 1371, 1381, 1395, 1397, 1398, 1412, 1429, 1436, 1451, 1490, 1492, 1493, 1500, 1509, 1613, 1629, 1702, 1784, 2931, 3020, 3022, 3033, 3041, 3047, 3077, 3083, 3090, 3109, 3118, 3169, 3190, 3221
Zero-point energy: 176.6 kcal/mol
Entropy at 298.15 K (vibrations below 60 cm^-1 counted as 60): 630.3 J/(mol K)
Rotational constants (GHz): 0.394, 0.164, 0.141

**O=C[C@]1(NC(=O)NC2(C(=O)O)CCCCC2)CSC[C@]1(F)B(O)O, C13H20BFN2O6S**

44
C13H20BFN2O6S
H -0.400 -1.181 -3.438
H -2.098 4.777 1.255
C -0.336 1.906 1.776
H -1.097 -0.180 -1.425
O 2.833 -1.511 -1.853
O -0.567 4.661 3.786
N -0.735 1.144 0.607
O 1.207 -0.047 0.648
H 2.450 0.574 -2.643
C 1.245 -4.049 -1.290
H -0.262 -0.084 2.811
C -1.536 3.884 0.987
C -1.483 2.875 2.129
C 0.638 -2.839 -0.583
C -0.045 0.984 2.965
O 0.349 1.414 4.018
H -1.968 3.435 0.095
C -0.309 -2.046 -2.777
H 1.249 -2.541 0.267
B -1.372 3.599 3.576
S 0.198 4.334 0.705
H -0.539 -4.740 -2.282
O 1.572 0.256 -2.399
C 0.425 -1.625 -1.494
N -0.426 -0.640 -0.830
H 1.551 2.319 0.804
F -2.686 2.123 2.124
C 0.371 -3.212 -3.483
O -2.203 3.218 4.572
H 0.951 -5.248 -3.060
H -0.354 -3.103 -0.205
H 1.250 -4.889 -0.594
H -2.771 2.490 4.316
C 1.755 -0.985 -1.895
H 2.281 -3.837 -1.547
C 0.859 2.809 1.478
C 0.097 0.134 0.173
C 0.471 -4.413 -2.550
H 1.373 -2.918 -3.808
H -0.194 -3.463 -4.381
H -1.317 -2.347 -2.479
H -1.726 0.983 0.517
H 1.367 3.060 2.407
H -0.069 4.920 3.002

Vibrational wavenumbers, cm⁻¹: 20, 26, 42, 55, 70, 85, 100, 109, 116, 116, 136, 147, 174, 184, 204, 232, 243, 258, 274, 280, 295, 303, 332, 341, 361, 373, 375, 416, 431, 451, 473, 486, 504, 509, 538, 558, 559, 560, 585, 607, 642, 686, 694, 703, 736, 759, 776, 778, 783, 796, 817, 840, 852, 873, 893, 932, 946, 958, 959, 979, 1001, 1011, 1049, 1056, 1062, 1082, 1090, 1097, 1107, 1123, 1140, 1154, 1162, 1181, 1189, 1202, 1211, 1245, 1250, 1265, 1296, 1296, 1298, 1313, 1314, 1355, 1373, 1377, 1378, 1393, 1397, 1402, 1407, 1480, 1484, 1488, 1492, 1495, 1497, 1502, 1504, 1513, 1548, 1746, 1781, 1822, 2978, 3017, 3022, 3036, 3037, 3056, 3072, 3076, 3083, 3089, 3094, 3112, 3120, 3132, 3172, 3601, 3605, 3732, 3775, 3881
Zero-point energy: 219.7 kcal/mol
Entropy at 298.15 K (vibrations below 60 cm^-1 counted as 60): 673.2 J/(mol K)
Rotational constants (GHz): 0.530, 0.110, 0.105

**O=C[C@]1(NC(=O)NC2(C(=O)O)CCCCC2)CSC[C@@]1(F)B(O)O, C13H20BFN2O6S**

44
C13H20BFN2O6S
O 2.731 0.863 0.070
H -1.933 0.783 -5.223
B -3.583 0.690 -2.138
O 0.541 -1.213 -0.684
C 2.506 0.657 3.842
N 0.194 0.403 0.865
H 1.452 -2.626 4.059
H 3.538 0.693 -0.431
O -4.107 1.817 -1.593
H -2.033 -1.805 -2.045
H -0.128 1.346 0.996
O 3.370 -1.074 0.996
H -3.636 2.602 -1.883
C 2.565 -0.188 0.896
H 2.622 1.478 4.549
C 1.858 -1.747 3.556
H -0.420 -1.989 -2.757
H -0.091 -1.213 2.815
C -1.338 -1.414 -2.783
F -2.005 2.169 -3.213
C 2.038 -0.608 4.552
C 1.285 -0.043 1.723
C -1.083 0.071 -2.522
H -4.911 -0.455 -1.328
C 1.510 1.065 2.764
H -3.592 0.317 -4.814
H -1.034 1.427 -0.990
C -2.550 0.236 -4.512
H 3.487 0.482 3.393
H 0.333 0.062 -4.261
O -4.152 -0.516 -1.914
H 0.541 1.264 3.232
N -1.007 0.425 -1.116
C -0.026 -0.192 -0.342
H 0.866 -2.148 1.670
H 1.830 1.975 2.253
C 0.183 0.513 -3.266
C 0.917 -1.359 2.418
H 2.827 -2.028 3.146
O 0.968 1.295 -2.797
H 2.752 -0.891 5.326
S -2.061 -1.512 -4.455
C -2.313 0.787 -3.111
H 1.087 -0.401 5.054

Vibrational wavenumbers, cm⁻¹: 15, 26, 49, 58, 68, 68, 78, 87, 108, 111, 117, 122, 165, 185, 191, 202, 245, 247, 256, 274, 284, 288, 305, 336, 344, 358, 373, 376, 414, 437, 450, 487, 494, 507, 532, 554, 562, 570, 577, 616, 640, 655, 704, 722, 736, 747, 771, 781, 792, 800, 822, 844, 858, 877, 901, 928, 935, 957, 961, 993, 998, 1003, 1028, 1045, 1051, 1061, 1063, 1093, 1119, 1128, 1142, 1160, 1162, 1184, 1190, 1206, 1215, 1242, 1244, 1277, 1287, 1296, 1306, 1311, 1314, 1355, 1374, 1378, 1392, 1395, 1397, 1403, 1406, 1462, 1487, 1492, 1496, 1499, 1502, 1508, 1512, 1514, 1550, 1762, 1784, 1819, 2963, 3015, 3018, 3035, 3035, 3054, 3064, 3079, 3081, 3087, 3105, 3110, 3119, 3120, 3172, 3555, 3628, 3780, 3850, 3851
Zero-point energy: 219.1 kcal/mol
Entropy at 298.15 K (vibrations below 60 cm^-1 counted as 60): 689.1 J/(mol K)
Rotational constants (GHz): 0.462, 0.119, 0.114

**O=C[C@]1(NC(=O)c2ncccn2)CCCCNCN1, C12H17N5O2**

36
C12H17N5O2
N -0.187 -3.164 1.338
H 0.686 -1.447 -1.213
H -2.132 -1.886 -2.310
H -0.170 -0.438 -2.364
H 3.812 3.572 -0.730
C 1.749 4.865 1.589
C -2.155 0.443 -0.828
H -3.040 0.164 -0.235
H 0.985 0.926 -0.764
H -0.681 -2.738 -2.758
C -0.282 -3.763 0.011
C -0.008 -1.732 1.399
N -1.102 -0.929 0.841
H -0.324 -4.840 0.169
O -1.150 1.979 1.273
C -1.478 -3.340 -0.862
H -1.846 -4.219 -1.397
H 1.607 5.680 2.287
H -2.281 -3.014 -0.203
C -0.118 1.898 0.626
H 0.102 -1.469 2.450
C -0.306 -1.089 -1.499
C 2.878 4.794 0.785
N 2.014 2.773 -0.122
N 0.784 3.946 1.551
H 0.938 -1.489 0.910
H 0.659 -3.572 -0.511
H -1.014 -3.409 1.867
C 0.970 2.948 0.693
C 2.965 3.706 -0.070
H 3.650 5.546 0.824
C -1.187 -2.264 -1.914
C -0.830 -0.201 -0.374
N 0.155 0.867 -0.197
H -1.440 -0.266 1.527
O -2.223 1.162 -1.789

Vibrational wavenumbers, cm⁻¹: 26, 34, 62, 73, 88, 104, 143, 154, 189, 198, 224, 253, 283, 295, 316, 358, 362, 400, 402, 436, 450, 468, 482, 535, 567, 585, 637, 667, 711, 721, 740, 757, 810, 817, 819, 834, 854, 898, 904, 926, 952, 974, 1004, 1011, 1013, 1033, 1043, 1054, 1090, 1092, 1107, 1118, 1136, 1172, 1188, 1195, 1216, 1238, 1256, 1271, 1294, 1311, 1330, 1336, 1363, 1373, 1387, 1394, 1403, 1408, 1415, 1449, 1470, 1479, 1484, 1488, 1500, 1508, 1514, 1529, 1547, 1609, 1622, 1739, 1786, 2973, 3027, 3029, 3035, 3040, 3046, 3067, 3082, 3088, 3096, 3103, 3181, 3185, 3223, 3521, 3530, 3609
Zero-point energy: 187.7 kcal/mol
Entropy at 298.15 K (vibrations below 60 cm^-1 counted as 60): 552.3 J/(mol K)
Rotational constants (GHz): 0.812, 0.202, 0.191

**O=C[C@]1(N[C@H]2CC[C@@H]2B(O)O)CCCN1, C9H17BN2O3**

32
C9H17BN2O3
C 2.107 1.173 1.112
O 2.336 -2.862 1.059
H 2.492 -2.476 -0.909
H 1.304 1.899 0.989
N 0.735 -0.668 1.451
B -2.395 0.849 0.783
C -0.680 -0.018 -1.128
H -0.766 0.302 1.683
H 0.592 -1.558 1.916
O -1.542 0.885 1.837
H 1.238 0.615 3.047
H -1.436 -1.074 -2.856
H 3.023 1.706 1.354
H -3.606 2.069 1.660
H 2.575 -0.419 2.503
H -2.719 1.553 -1.931
H -2.396 -1.051 -0.349
H -3.565 0.033 -2.245
C -2.636 0.468 -1.887
H -0.858 0.548 -3.309
C 1.278 -0.907 0.118
C -2.108 -0.007 -0.507
C -1.326 -0.041 -2.522
O -3.537 1.601 0.825
H 3.256 -0.058 -0.258
C 2.103 -2.190 0.087
H -0.190 0.947 -0.950
C 2.231 0.300 -0.139
H 1.958 0.817 -1.056
H 0.609 -1.467 -1.712
N 0.212 -1.133 -0.842
C 1.708 0.162 2.176

Vibrational wavenumbers, cm⁻¹: 28, 53, 80, 96, 112, 124, 158, 172, 217, 232, 257, 295, 349, 368, 385, 406, 460, 480, 571, 573, 599, 624, 664, 679, 724, 770, 785, 827, 839, 882, 908, 925, 942, 948, 956, 981, 994, 1008, 1020, 1026, 1039, 1082, 1088, 1102, 1135, 1147, 1178, 1195, 1210, 1223, 1233, 1249, 1254, 1259, 1268, 1275, 1280, 1309, 1326, 1347, 1364, 1392, 1405, 1425, 1443, 1459, 1485, 1490, 1499, 1507, 1512, 1533, 1789, 2914, 2992, 3020, 3041, 3042, 3047, 3066, 3073, 3106, 3107, 3109, 3129, 3134, 3358, 3507, 3512, 3851
Zero-point energy: 171.6 kcal/mol
Entropy at 298.15 K (vibrations below 60 cm^-1 counted as 60): 503.1 J/(mol K)
Rotational constants (GHz): 0.916, 0.428, 0.353

**O=C[C@]1(NS(=O)(=O)C2CCCCCC2)COCC[C@H]2CCCC[C@H]21, C18H31NO4S**

55
C18H31NO4S
H -1.789 4.267 2.797
O 1.577 -1.686 -0.714
C 3.006 2.771 0.097
H -1.999 -3.911 -3.873
C -0.917 -3.274 0.015
H 2.820 4.339 1.563
H 0.494 4.779 2.552
C 0.577 2.135 0.313
C -1.102 3.434 2.938
H -0.057 -5.240 -3.062
H 4.020 2.514 0.407
H 0.878 -4.206 -0.761
S 0.327 -0.998 -0.854
N 0.011 -0.313 0.608
H 3.354 4.898 -0.009
C -0.967 -2.204 -1.081
C -1.017 -5.257 -2.539
H 2.977 2.684 -0.993
C -0.862 -2.706 -2.525
C -0.465 1.069 0.732
H -0.129 1.150 2.889
O -1.762 2.325 2.353
H 0.178 -2.947 -2.756
C 0.244 3.746 2.300
C 0.239 3.571 0.777
H -2.667 -3.880 -2.259
H 1.121 4.474 -0.969
H 2.259 0.779 0.290
H -1.783 2.156 -0.723
H 1.025 3.136 2.754
H -0.605 -2.797 0.944
O -2.612 0.413 -0.161
H -1.738 -5.778 -0.583
H -1.595 -6.071 -2.981
H -1.142 -1.882 -3.179
H -1.943 -3.605 0.189
C -1.728 -3.934 -2.816
H 2.140 1.713 1.769
H -0.763 3.828 0.419
C -0.050 -4.502 -0.267
C -0.777 -5.580 -1.069
H 0.241 -4.933 0.692
O 0.159 0.015 -1.856
H 0.543 2.152 -0.781
C -1.726 1.228 -0.134
C 2.673 4.205 0.488
H 0.738 -0.564 1.263
C 2.016 1.766 0.682
H -0.984 3.271 4.015
H -1.601 0.308 2.365
H -0.209 -6.511 -1.012
H -1.877 -1.615 -0.961
C 1.232 4.536 0.118
C -0.967 1.176 2.184
H 0.986 5.560 0.407

Vibrational wavenumbers, cm⁻¹: 31, 34, 37, 65, 83, 108, 114, 123, 129, 149, 164, 185, 206, 213, 238, 243, 258, 270, 283, 295, 301, 312, 328, 339, 357, 362, 384, 396, 417, 434, 465, 479, 490, 504, 544, 552, 564, 585, 616, 655, 705, 726, 766, 795, 813, 829, 842, 846, 855, 861, 870, 872, 886, 896, 926, 940, 960, 969, 976, 983, 999, 1001, 1015, 1037, 1046, 1050, 1054, 1068, 1092, 1096, 1106, 1118, 1137, 1149, 1150, 1164, 1166, 1171, 1190, 1193, 1219, 1229, 1236, 1244, 1257, 1258, 1266, 1287, 1289, 1299, 1318, 1319, 1326, 1331, 1344, 1352, 1357, 1362, 1367, 1368, 1373, 1385, 1390, 1392, 1395, 1396, 1400, 1403, 1404, 1410, 1415, 1418, 1423, 1447, 1485, 1488, 1492, 1492, 1494, 1498, 1498, 1502, 1508, 1509, 1514, 1515, 1522, 1782, 2975, 3006, 3010, 3012, 3013, 3017, 3017, 3024, 3024, 3028, 3029, 3033, 3038, 3039, 3042, 3042, 3063, 3068, 3068, 3075, 3077, 3082, 3084, 3084, 3087, 3088, 3092, 3100, 3105, 3107, 3569
Zero-point energy: 305.5 kcal/mol
Entropy at 298.15 K (vibrations below 60 cm^-1 counted as 60): 654.9 J/(mol K)
Rotational constants (GHz): 0.501, 0.125, 0.115